**Proton affinities (calculated, isolated molecules, 298.15 K, ±0.02 eV)**

CCC(=O)N(C)CC(=O)O:

| ion formed | atom | proton affinity (eV) |
| --- | --- | --- |
| CCC(=[OH+])N(C)CC(=O)O | O | 9.412 |

CCC(=O)N(C)CC(=O)OC:

| ion formed | atom | proton affinity (eV) |
| --- | --- | --- |
| CCC(=[OH+])N(C)CC(=O)OC | O | 9.521 |

CCC(=O)N(C)CC(C)=O:

| ion formed | atom | proton affinity (eV) |
| --- | --- | --- |
| CCC(=[OH+])N(C)CC(C)=O | O | 9.542 |